Acidities (computed, isolated molecules, 298.15 K, ±2 kJ/mol):

ONC1CC(C=Cc2ccn(COc3cccc(S)c3)n2)CCN1

ion formed,atom,deprotonation enthalpy (kJ/mol)
ONC1CC(C=Cc2ccn(COc3cccc([S-])c3)n2)CCN1,S,1394.8
[O-]NC1CC(C=Cc2ccn(COc3cccc(S)c3)n2)CCN1,O,1549.7
ONC1CC(C=Cc2ccn(COc3cccc(S)c3)n2)CC[N-]1,N,1562.8
O[N-]C1CC(C=Cc2ccn(COc3cccc(S)c3)n2)CCN1,N,1583.4

CN(C)CC=CO

ion formed,atom,deprotonation enthalpy (kJ/mol)
CN(C)CC=C[O-],O,1494.5

CS(=O)(=O)c1ccc(S(C)(=O)=O)nn1

ion formed,atom,deprotonation enthalpy (kJ/mol)
[CH2-]S(=O)(=O)c1ccc(S(C)(=O)=O)nn1,C,1462.9

CC(C)(C)N(N)c1ccccc1CN

ion formed,atom,deprotonation enthalpy (kJ/mol)
CC(C)(C)N([NH-])c1ccccc1CN,N,1584.8
CC(C)(C)N(N)c1ccccc1C[NH-],N,1597.1

CCON(c1nn[nH]c1C(C)C)C(C)(C)C

ion formed,atom,deprotonation enthalpy (kJ/mol)
CCON(c1nn[n-]c1C(C)C)C(C)(C)C,N,1409.3